# Enthalpies of isomers (computed, gas phase, 298.15 K, ±1.6 kJ/mol)

## C8H10OS

isomer: ΔH relative to the lowest isomer listed (kJ/mol)
- COc1ccc(SC)cc1: 28.4
- C=CCc1ccc(CO)s1: 71.5
- C=C(S)CO/C=C\C#CC: 273.5
- CSc1ccc(CO)cc1: 0.0
- CSCOc1ccccc1: 25.7
- SCCOc1ccccc1: 15.3

## C6H9NOS

- Nc1ccsc1CCO: 0.0
- CCOc1cnc(C)s1: 27.7

## C6H10OS

- C=C(C)CC(=S)CO: 62.8
- OC(=S)CC1CCC1: 34.3
- C=CCC(=S)COC: 130.3
- CCCC(=S)[C@@H]1CO1: 119.6
- CCCC(=S)C(C)=O: 7.6
- CCC(=S)CC(C)=O: 0.0
- C=C(C)CC(=S)OC: 49.1
- OCCC(=S)C1CC1: 84.9

## C11H14OS

- CS[C@@H]1CCC=C[C@H]1c1ccco1: 0.0
- CS[C@@H]1CCC=C[C@@H]1c1ccco1: 2.8